Geometry of C=C[C@@H](S)O/C=C\c1ccncc1, C10H11NOS (computed, isolated molecules, Å, at the energy minimum):

24
C=C[C@@H](S)O/C=C\c1ccncc1
H 2.64 1.97 0.31
H -1.53 -2.46 -2.09
C -1.56 -2.29 1.69
H 2.55 3.06 -1.91
H -0.11 -0.79 -0.96
C -0.74 -1.37 1.02
S 1.07 3.67 0.62
H 0.04 3.84 -0.22
C 1.09 1.68 -2.55
H 0.07 -0.60 2.88
C 0.05 -0.43 1.81
H -1.61 -2.29 2.77
C -1.53 -2.39 -1.00
H 0.34 0.95 -2.28
H 1.24 1.89 -3.60
C -2.32 -3.19 0.97
C 1.81 2.32 -1.63
C 0.75 0.63 1.39
H -2.97 -3.89 1.48
C 1.66 2.13 -0.16
C -0.73 -1.45 -0.37
O 0.83 1.02 0.09
N -2.32 -3.26 -0.37
H 1.28 1.26 2.10

Rotational constants (GHz): 1.514, 0.336, 0.287